Calculated geometry (isolated molecules, Å, at the energy minimum)

36
C11H12BrN5O5S2
S 3.723 -0.424 -3.181
C 2.963 0.145 -1.626
C 2.401 -1.621 -3.551
C 0.808 -0.179 -0.384
H 2.753 -2.634 -3.373
H -1.168 -3.016 -4.244
H 2.092 -1.517 -4.588
C 2.894 0.349 2.308
O 0.135 0.676 -0.898
H 0.718 -0.402 -2.955
O -0.621 -2.353 -1.198
C -4.396 3.528 3.903
C 0.678 -0.518 1.107
O -3.754 2.414 3.259
Br 2.710 -2.415 -0.408
H 3.773 0.703 2.787
S 0.040 -2.577 -2.447
N -0.606 1.303 2.218
C 1.878 -0.869 -1.254
C 1.270 -1.274 -2.600
H 0.580 -1.601 1.193
N -2.626 0.347 2.100
O -1.776 3.488 3.456
H -1.831 -1.762 -3.334
N -0.987 -2.204 -3.672
H -3.979 3.672 4.896
O 0.623 -3.836 -2.775
C -2.451 2.566 3.122
H 3.716 0.223 -0.847
H -4.254 4.429 3.314
N -1.780 -0.480 1.576
H 2.490 1.114 -1.781
C 1.890 -0.063 1.789
H -5.442 3.258 3.956
C -0.557 0.117 1.655
N -1.906 1.411 2.479
SMILES: C#C[C@H](C(=O)[C@]1(Br)CSC[C@H]1S(N)(=O)=O)c1nnn(C(=O)OC)n1

36
C11H12BrN5O5S2
H 0.693 0.815 -4.258
N -2.025 -0.122 1.553
N -2.424 -0.466 0.331
C 1.819 -3.141 2.627
O 0.053 1.299 -0.264
C 1.308 0.084 -3.739
O 2.577 -0.200 0.808
H 1.300 -0.853 -4.290
N -0.821 -0.579 1.883
H 2.909 1.385 -1.288
C 2.032 -0.552 -1.479
S 0.059 1.388 -1.693
O 0.643 2.519 -2.335
C -0.483 -1.220 0.784
H 2.212 -3.652 3.470
C 0.810 -0.145 -2.313
C -3.010 1.699 4.460
H -2.107 0.813 -1.657
C 3.117 0.454 -1.817
C 1.374 -2.553 1.677
H 0.688 -2.561 -0.296
H 0.009 -0.882 -2.260
H -3.103 2.692 4.031
C -2.844 0.715 2.383
H -1.767 2.121 -2.683
O -2.278 0.845 3.561
C 0.844 -1.850 0.515
N -1.457 -1.176 -0.165
H -2.420 1.721 5.367
H -3.995 1.282 4.644
C 1.868 -0.775 0.033
N -1.451 1.243 -2.298
H 4.104 0.099 -1.538
O -3.865 1.183 1.987
Br 2.610 -2.328 -2.128
S 3.024 0.698 -3.613
SMILES: C#C[C@H](C(=O)[C@]1(Br)CSC[C@@H]1S(N)(=O)=O)c1nnn(C(=O)OC)n1

36
C11H12BrN5O5S2
H -1.689 -1.753 -1.263
H -2.166 2.020 -0.963
Br -4.036 -0.136 -0.572
H 0.907 1.198 1.113
O -1.058 -1.096 1.407
C 5.751 -2.975 -0.058
C -0.974 -0.981 -0.964
O -0.792 2.674 2.179
C -1.464 -0.519 0.432
N 0.342 1.510 0.337
C -0.934 0.030 -2.018
N 1.494 -1.054 -0.623
C -2.284 1.966 0.115
N 2.327 -2.086 -0.528
S -0.746 2.650 0.753
O 4.200 -0.809 -0.164
S -4.166 2.063 2.077
C 3.728 -1.894 -0.304
H -0.806 1.530 -3.713
H 0.867 1.703 -0.504
C -3.078 0.619 2.006
H 6.216 -2.401 -0.853
O -0.526 3.837 -0.008
C 0.345 -1.667 -0.811
H -4.205 2.900 -0.180
O 4.332 -3.062 -0.284
H -2.225 0.755 2.666
N 1.732 -3.276 -0.654
C -0.859 0.824 -2.921
H 5.944 -2.501 0.900
H -3.625 -0.274 2.295
H 6.099 -4.000 -0.062
H -3.105 3.851 0.830
C -3.445 2.845 0.596
N 0.474 -3.023 -0.834
C -2.575 0.530 0.574
SMILES: C#C[C@H](C(=O)[C@@]1(Br)CSC[C@H]1S(N)(=O)=O)c1nnn(C(=O)OC)n1

36
C11H12BrN5O5S2
C -1.242 2.567 2.477
C 3.522 -1.645 -0.822
H 5.735 -2.271 0.376
C 0.611 1.766 0.730
H -1.489 1.884 3.285
Br -0.683 -0.574 1.706
C -1.747 2.035 1.146
N 1.501 -3.019 -1.043
C -1.169 -0.680 -1.417
H -4.433 1.027 3.096
S -3.450 1.474 1.172
N -3.635 0.678 2.586
H 1.453 1.080 0.717
C -0.725 1.036 0.591
H 6.009 -2.148 -1.375
C 5.543 -2.732 -0.588
N 1.292 -0.798 -1.169
C -1.016 0.755 -0.903
H -1.905 -1.178 -0.783
H -3.608 -0.326 2.486
C 0.131 -1.406 -1.266
C -1.627 -0.704 -2.803
N 2.119 -1.832 -1.031
O 3.998 -0.562 -0.680
O -3.583 0.553 0.085
O -1.095 1.709 -1.629
H 0.700 2.460 -0.103
H -1.791 2.843 0.410
H -2.328 -0.782 -4.954
O 4.123 -2.815 -0.816
C -1.995 -0.750 -3.947
O -4.257 2.646 1.270
H 5.890 -3.757 -0.606
H -1.659 3.549 2.686
S 0.568 2.679 2.304
N 0.241 -2.763 -1.189
SMILES: C#C[C@H](C(=O)[C@@]1(Br)CSC[C@@H]1S(N)(=O)=O)c1nnn(C(=O)OC)n1

24
C9H5FN2O6S
S 2.339 5.233 -1.846
O 0.041 2.479 -0.994
C -1.267 -1.467 0.648
O -0.471 -3.148 -0.792
H 1.247 -4.307 -0.666
O 1.061 1.954 0.962
C 0.820 3.599 -1.081
C 0.262 1.731 0.118
C -0.831 -0.099 1.140
H 0.115 -4.647 -2.006
H -2.549 -3.622 3.397
C 0.722 4.726 -0.218
C -2.186 -3.009 2.610
N 1.510 5.711 -0.518
F -0.109 4.776 0.798
C -1.780 -2.304 1.724
C -0.070 -2.135 -0.031
H -2.038 -1.321 -0.112
H 1.176 -3.208 -2.057
C 0.598 -3.874 -1.422
O -0.583 0.682 0.011
O 1.068 -1.785 0.123
N 1.688 3.746 -2.040
O -0.764 0.289 2.253
SMILES: C#C[C@H](C(=O)OC)C(=O)OC(=O)Oc1nsnc1F

34
C11H13N3O4S3
N 1.128 -0.279 -5.784
H 0.339 -2.831 2.514
O -1.471 -1.802 0.653
H -2.510 1.437 2.086
C -1.090 3.042 2.177
H -2.797 2.710 0.915
C 1.147 -1.062 -3.732
H -1.669 3.604 2.912
O 0.706 -0.038 -0.291
O -0.833 -0.254 -1.972
H -0.905 2.014 -0.450
H 1.934 -4.493 -0.920
H 2.315 -0.430 -2.100
N 0.463 -1.351 -5.996
S -0.748 -1.031 1.622
N 1.535 -0.082 -4.507
C -0.017 2.254 2.906
H -2.035 0.690 -0.214
C 0.715 -1.920 2.052
C 1.433 -1.050 -2.261
C -1.316 1.328 0.294
C 1.659 -2.391 -1.721
H 1.273 -2.152 1.150
H 0.664 2.905 3.452
C -0.142 0.469 0.757
S 0.275 -2.235 -4.584
H -0.618 3.763 1.507
H 1.300 -1.339 2.755
C 1.803 -3.507 -1.292
H -0.454 1.540 3.601
C -2.016 2.122 1.398
O -1.394 -0.603 2.830
C 0.257 -0.399 -1.515
S 1.072 1.371 1.759
SMILES: C#C[C@H](C(=O)O[C@]1(S(C)(=O)=O)CCCCS1)c1nnns1